# Enthalpies of isomers (calculated, gas phase, 298.15 K)

## C7H9N3O2S (±0.6 kcal/mol)

isomer: relative enthalpy (kcal/mol)
O=C(Nc1ncon1)[C@@H]1CCSC1: 0.0
NS(=O)(=O)c1cnnc2c1CCC2: 9.5
CSc1n[nH]c(C(C)=O)c1/C=N/O: 29.0
C[C@@H](C(=O)C/C=N\O)c1nncs1: 37.1

## C11H20N2OS (±0.2 kcal/mol)

C#C[C@@H]1CSCC[C@](N)(N(C)C)[C@H]1OC: 2.7
C#C[C@@H]1CSCC[C@@](N)(N(C)C)[C@H]1OC: 0.0
C#C[C@@H]1CSCC[C@](N)(N(C)C)[C@@H]1OC: 4.5
C#C[C@@H]1CSCC[C@@](N)(N(C)C)[C@@H]1OC: 3.6

## C8H14F2N2 (±0.5 kcal/mol)

CC(C)(C)[C@@](N)(C#N)CC(F)F: 0.0
FC(F)[C@@H]1CC[C@@H]2NCN[C@@H]2C1: 3.0
C=C[C@@H](N/C=C\C(F)F)N(C)C: 39.8

## C5H9NS (±0.17 kcal/mol)

S[C@@H]1N[C@@H]1C1CC1: 2.4
S[C@@H]1N[C@H]1C1CC1: 0.0

## C15H21NO (±0.3 kcal/mol)

CCO[C@@H]1CCCC[C@H]1/C=N\c1ccccc1: 1.3
CCO[C@@H]1CCCC[C@@H]1/C=N\c1ccccc1: 2.4
CCO[C@@H]1CCCC[C@@H]1/C=N/c1ccccc1: 0.0
CCO[C@@H]1CCCC[C@H]1/C=N/c1ccccc1: 0.3

## C11H20O (±0.2 kcal/mol)

CC(C)(C)[C@H]1CC[C@H](C=O)CC1: 0.0
CC(C)(C)[C@H]1CC[C@@H](C=O)CC1: 0.3

## C8H9N5O (±0.6 kcal/mol)

c1cc(COCc2nn[nH]n2)ccn1: 56.1
N#C[C@@]1(/C=N/O)Cc2[nH]cnc2CN1: 60.2
CN(C)c1cccnc1C(=O)N=[N+]=[N-]: 61.9
O=C(Nc1cc[nH]c1)Nc1c[nH]cn1: 0.0
CCc1cncc(Oc2cn[nH]n2)n1: 43.2

## C5H9NO2 (±0.18 kcal/mol)

NC[C@@H]1C[C@@H]1C(=O)O: 1.1
NC[C@@H]1C[C@H]1C(=O)O: 0.0